Conformers, computed (gas phase, atoms numbered as in the SMILES, hydrogens last, machine-learned potential, ±0.1 kcal/mol):

Nc1ccc2cnc(CN[C@H]3CCCc4n[nH]nc4C3)cc2c1:

conformer: shape | energy above the lowest (kcal/mol)
- 1: H24-N1-C2-C3 -160°; N7-C8-C9-N10 53°; C8-C9-N10-C11 60°; C9-N10-C11-C12 79° | 0.00
- 2: H24-N1-C2-C3 28°; N7-C8-C9-N10 -51°; C8-C9-N10-C11 163°; C9-N10-C11-C12 74°; hydrogen bond N10-H···N7 2.28 Å | 0.73
- 3: H24-N1-C2-C3 161°; N7-C8-C9-N10 -56°; C8-C9-N10-C11 -61°; C9-N10-C11-C12 156° | 1.09
- 4: H24-N1-C2-C3 28°; N7-C8-C9-N10 -93°; C8-C9-N10-C11 52°; C9-N10-C11-C12 71° | 1.49
- 5: H24-N1-C2-C3 -28°; N7-C8-C9-N10 -53°; C8-C9-N10-C11 167°; C9-N10-C11-C12 165° | 1.50

OCC[C@H](F)CC(F)(F)F:

- 1: H11-O1-C2-C3 175°; O1-C2-C3-C4 -63°; C2-C3-C4-F5 -60°; C3-C4-C6-C7 -72°; C4-C6-C7-F8 69° | 0.00
- 2: H11-O1-C2-C3 -56°; O1-C2-C3-C4 76°; C2-C3-C4-F5 -55°; C3-C4-C6-C7 -171°; C4-C6-C7-F8 55° | 0.08
- 3: H11-O1-C2-C3 179°; O1-C2-C3-C4 75°; C2-C3-C4-F5 61°; C3-C4-C6-C7 -166°; C4-C6-C7-F8 -62° | 0.34
- 4: H11-O1-C2-C3 58°; O1-C2-C3-C4 69°; C2-C3-C4-F5 60°; C3-C4-C6-C7 -71°; C4-C6-C7-F8 -174° | 0.45
- 5: H11-O1-C2-C3 173°; O1-C2-C3-C4 -64°; C2-C3-C4-F5 -65°; C3-C4-C6-C7 48°; C4-C6-C7-F8 170° | 0.53

COCc1cc(Cl)n[nH]1:

- 1: C1-O2-C3-C4 -72°; O2-C3-C4-C5 143° | 0.00
- 2: C1-O2-C3-C4 -180°; O2-C3-C4-C5 -180° | 0.11
- 3: C1-O2-C3-C4 -64°; O2-C3-C4-C5 -63° | 1.52

CCO[C@H]1CCOCO1:

- 1: C1-C2-O3-C4 180°; C2-O3-C4-C5 173°; O3 on C4 axial | 0.00
- 2: C1-C2-O3-C4 -85°; C2-O3-C4-C5 168°; O3 on C4 axial | 1.05
- 3: C1-C2-O3-C4 -175°; C2-O3-C4-C5 175°; O3 on C4 equatorial | 1.16
- 4: C1-C2-O3-C4 97°; C2-O3-C4-C5 170°; O3 on C4 axial | 1.30
- 5: C1-C2-O3-C4 103°; C2-O3-C4-C5 176°; O3 on C4 equatorial | 2.30

C[C@H](c1nncc2c1NCCCC2)c1nccc2ccccc12:

- 1: C1-C2-C3-N4 111°; C1-C2-C14-N15 21°; hydrogen bond N9-H···N15 2.12 Å | 0.00
- 2: C1-C2-C3-N4 112°; C1-C2-C14-N15 24°; hydrogen bond N9-H···N15 2.11 Å | 0.02
- 3: C1-C2-C3-N4 110°; C1-C2-C14-N15 20°; hydrogen bond N9-H···N15 2.15 Å | 0.03
- 4: C1-C2-C3-N4 -16°; C1-C2-C14-N15 -116°; hydrogen bond N9-H···N15 2.17 Å | 1.36
- 5: C1-C2-C3-N4 -14°; C1-C2-C14-N15 -114°; hydrogen bond N9-H···N15 2.19 Å | 1.37

NC[C@H]1O[C@H]1S:

- 1: H7-N1-C2-C3 170°; N1-C2-C3-O4 -28°; O4-C5-S6-H13 54° | 0.00
- 2: H7-N1-C2-C3 -65°; N1-C2-C3-O4 77°; O4-C5-S6-H13 -92° | 0.15
- 3: H7-N1-C2-C3 -169°; N1-C2-C3-O4 -162°; O4-C5-S6-H13 -91° | 0.34
- 4: H7-N1-C2-C3 62°; N1-C2-C3-O4 70°; O4-C5-S6-H13 -90° | 0.38